**Computed bonds broken and formed (isolated molecules, 298.15 K, bond dissociation enthalpies in kcal/mol, ±0.5 kcal/mol)**

CNCOC(C)=O + O (water) → CC(=O)O (acetic acid) + CNCO: ΔH 5.1 kcal/mol
  broken: C-O in CNCOC(C)=O 100.6, O-H in O (water) 118.6
  formed: C-O in CC(=O)O (acetic acid) 109.3, O-H in CNCO 104.8

CNCc1ccccc1 + Cl (hydrogen chloride) → CNCc1ccc(Cl)cc1 + [H][H] (hydrogen): ΔH 14.5 kcal/mol
  broken: C-H in CNCc1ccccc1 112.8, Cl-H in Cl (hydrogen chloride) 103.0
  formed: C-Cl in CNCc1ccc(Cl)cc1 97.2, H-H in [H][H] (hydrogen) 104.1

COC(=O)CNCC(=O)OC + CCl (chloromethane) → C (methane) + COC(=O)CNC(Cl)C(=O)OC: ΔH -7.2 kcal/mol
  broken: H-C in COC(=O)CNCC(=O)OC 80.4, C-Cl in CCl (chloromethane) 83.6
  formed: H-C in C (methane) 104.7, C-Cl in COC(=O)CNC(Cl)C(=O)OC 66.5

COC(=O)CNCC(C)=O + CCl (chloromethane) → CNCC(=O)OC + CC(=O)CCl: ΔH 3.2 kcal/mol
  broken: N-C in COC(=O)CNCC(C)=O 77.6, C-Cl in CCl (chloromethane) 83.6
  formed: N-C in CNCC(=O)OC 81.8, C-Cl in CC(=O)CCl 76.2